# Computed isomers (gas phase, 298.15 K)

## C10H12F3N3O (±3 kJ/mol)

| isomer | relative enthalpy (kJ/mol) |
| --- | --- |
| CC(=O)Nc1cc(C(C)C)nc(C(F)(F)F)n1 | 0 |
| NC(N)C(=O)NCc1ccc(C(F)(F)F)cc1 | 27 |

## C6H8OS (±0.8 kJ/mol)

| isomer | relative enthalpy (kJ/mol) |
| --- | --- |
| C#C[C@H]1C[C@@H](S)CO1 | 0 |
| C#C[C@H]1C[C@H](S)CO1 | 1 |